Torsional energies (computed, isolated molecules, the rest relaxed at each angle, atoms numbered as in the SMILES, hydrogens last, machine-learned potential, ±0.4 kJ/mol)

COC(=O)c1ccon1:

O2-C3-C5-C6 angle (degrees)  relative energy (kJ/mol)
0                            5
30                           8
60                           14
90                           18
120                          12
150                          4
180                          0
210                          4
240                          12
270                          18
300                          14
330                          8

N#CC[N+](=O)[O-]:

C2-C3-N4-O5 angle (degrees)  relative energy (kJ/mol)
0                            0
30                           1
60                           2
90                           2
120                          2
150                          1
180                          0
210                          1
240                          2
270                          2
300                          2
330                          1